Calculated positions (Å) and forces (eV/Å, ±0.009), distorted molecules. Atoms in the order of the SMILES, hydrogens last

**O=C(O)[C@H]1CC[C@@H](F)CC1**

Energy above the relaxed shape: 0.53 eV

atom x y z Fx Fy Fz
O1 2.21 1.08 1.93 -1.13 -0.63 -0.07
C2 1.14 0.49 1.97 2.75 1.85 0.86
O3 0.48 0.34 3.11 -0.69 -0.27 0.69
C4 0.48 -0.11 0.84 -3.06 -1.89 -1.27
C5 -0.95 0.55 0.56 1.52 0.58 3.25
C6 -1.67 -0.10 -0.52 -1.75 -2.26 -2.24
C7 -0.89 -0.20 -1.83 1.86 1.69 1.39
F8 -0.68 1.17 -2.26 -0.11 -1.15 0.14
C9 0.51 -0.83 -1.59 -1.07 1.84 0.37
C10 1.28 -0.12 -0.43 -0.24 -0.65 -1.04
H11 1.01 0.77 3.80 0.08 0.05 -0.09
H12 0.22 -1.17 1.15 0.36 0.89 -0.33
H13 -1.53 0.49 1.54 0.66 0.18 -1.32
H14 -0.76 1.60 0.33 -0.13 -0.08 0.01
H15 -2.62 0.42 -0.73 0.33 -0.24 0.16
H16 -1.95 -1.18 -0.29 0.24 1.21 0.07
H17 -1.38 -0.69 -2.63 -0.71 -0.41 -0.57
H18 0.34 -1.86 -1.36 0.08 -0.92 0.11
H19 1.05 -0.73 -2.52 0.36 -0.19 -0.19
H20 2.20 -0.69 -0.29 0.24 0.46 0.05
H21 1.45 0.91 -0.73 0.42 -0.08 0.01

**CC(=O)OC(=O)/C=C\CO**

Energy above the relaxed shape: 0.36 eV

atom x y z Fx Fy Fz
C1 1.39 3.31 -0.65 -1.48 0.05 1.43
C2 1.25 2.02 0.13 0.25 1.78 -1.54
O3 2.03 1.62 0.91 0.70 -0.91 1.24
O4 0.09 1.39 -0.23 -0.31 -0.33 0.00
C5 0.03 0.01 -0.13 -5.57 1.92 1.01
O6 0.92 -0.69 -0.25 4.47 -2.77 -0.64
C7 -1.40 -0.42 0.11 1.38 -0.46 -0.16
C8 -1.73 -1.69 0.44 -0.01 1.49 -0.03
C9 -0.79 -2.83 0.62 -0.22 -0.39 -1.14
O10 -0.20 -3.22 -0.60 0.59 0.19 -0.70
H11 0.45 3.89 -0.50 0.71 -0.31 -0.26
H12 1.47 3.07 -1.69 0.20 -0.03 -0.85
H13 2.23 3.88 -0.27 0.21 0.00 -0.11
H14 -2.12 0.35 0.00 -0.64 0.34 0.03
H15 -2.77 -1.88 0.64 -0.37 -0.09 -0.02
H16 -0.02 -2.58 1.28 0.83 0.36 1.25
H17 -1.33 -3.69 0.96 -0.20 -0.35 0.34
H18 0.47 -2.54 -0.81 -0.52 -0.49 0.16

**CC(=O)N[C@@](N)(O)CCCO**

Energy above the relaxed shape: 0.51 eV

atom x y z Fx Fy Fz
C1 1.82 0.73 -2.50 -0.26 -0.06 -1.12
C2 1.54 1.13 -1.09 -3.51 -2.93 -0.72
O3 2.23 1.86 -0.44 1.59 1.67 1.24
N4 0.39 0.53 -0.58 1.92 1.42 0.89
C5 -0.01 0.84 0.82 -1.40 -0.58 -1.23
N6 0.91 0.21 1.72 0.62 0.26 0.38
O7 -0.14 2.21 0.95 3.02 2.13 -0.49
C8 -1.45 0.39 1.02 1.58 -2.57 2.14
C9 -1.56 -1.16 1.26 -0.74 0.59 0.24
C10 -0.97 -2.05 0.19 0.10 0.68 0.15
O11 -1.44 -1.61 -1.07 -0.08 -1.12 -1.77
H12 1.08 0.05 -2.97 0.31 0.42 0.63
H13 2.78 0.22 -2.54 0.15 0.24 -0.11
H14 1.83 1.63 -3.13 0.33 -0.31 0.22
H15 -0.20 -0.06 -1.11 -0.29 -0.39 -0.48
H16 0.68 0.51 2.68 0.17 -0.11 -0.52
H17 1.85 0.57 1.50 -0.51 -0.24 0.29
H18 0.80 2.55 0.68 -2.24 -0.49 0.70
H19 -1.79 0.86 1.94 -0.11 0.10 -0.19
H20 -2.05 0.69 0.22 -0.90 0.59 -1.34
H21 -1.12 -1.46 2.22 0.03 0.27 -0.23
H22 -2.64 -1.40 1.35 0.39 0.05 -0.14
H23 -1.28 -3.05 0.37 -0.30 -0.99 0.19
H24 0.11 -2.02 0.19 0.39 0.12 0.21
H25 -1.30 -2.35 -1.72 -0.25 1.27 1.04

**C(=C\OCOc1ccccc1)/Cc1ccccc1**

Energy above the relaxed shape: 0.40 eV

atom x y z Fx Fy Fz
C1 1.71 -1.05 0.66 1.00 1.61 -2.06
C2 2.44 -0.06 0.05 -1.49 -1.86 0.30
O3 2.51 0.20 -1.30 0.01 -0.04 0.77
C4 1.91 -0.73 -2.13 0.23 0.48 -1.42
O5 0.50 -0.72 -2.09 0.19 0.82 -0.43
C6 -0.12 0.40 -2.62 -0.33 1.11 -0.09
C7 0.51 1.60 -3.09 0.77 -1.79 0.50
C8 -0.25 2.63 -3.62 0.15 -0.27 0.58
C9 -1.63 2.54 -3.64 0.19 -0.06 -0.26
C10 -2.28 1.41 -3.17 1.57 -0.57 0.45
C11 -1.52 0.35 -2.64 -0.16 -0.41 -0.21
C12 1.67 -1.21 2.11 1.25 -0.28 1.03
C13 0.32 -1.05 2.69 -1.99 0.67 1.17
C14 -0.55 0.04 2.31 1.75 -1.91 0.19
C15 -1.78 0.19 2.89 -0.49 1.08 -0.32
C16 -2.19 -0.65 3.91 -1.30 0.42 0.00
C17 -1.40 -1.68 4.32 0.79 -1.12 0.27
C18 -0.16 -1.91 3.71 0.19 1.17 -0.55
H19 1.06 -1.67 0.08 -0.20 -0.26 -0.25
H20 3.02 0.62 0.60 0.53 0.61 0.45
H21 2.20 -1.74 -1.89 0.07 -0.30 0.19
H22 2.30 -0.44 -3.14 -0.58 -0.39 0.68
H23 1.61 1.65 -3.03 -0.83 0.22 -0.08
H24 0.27 3.52 -3.92 -0.04 0.18 -0.23
H25 -2.20 3.34 -4.06 -0.38 0.49 -0.16
H26 -3.33 1.33 -3.22 -1.04 -0.09 0.00
H27 -2.01 -0.57 -2.30 0.18 0.46 -0.08
H28 2.05 -2.20 2.41 -0.09 0.25 -0.18
H29 2.41 -0.49 2.53 -0.52 -0.21 0.12
H30 -0.17 0.65 1.53 -0.08 0.68 -0.51
H31 -2.39 1.04 2.55 0.10 -0.48 0.29
H32 -3.19 -0.51 4.33 0.36 -0.03 -0.01
H33 -1.73 -2.36 5.10 0.08 0.27 -0.24
H34 0.50 -2.67 4.07 0.10 -0.49 0.09